Isomers (computed, gas phase, 298.15 K)

C8H13N3OS (±0.6 kcal/mol):

| isomer | ΔH relative to the lowest isomer listed (kcal/mol) |
| --- | --- |
| CO[C@H]1CCNCCc2nnsc21 | 46.6 |
| CN(C)C[C@H]1Oc2scnc2[C@@H]1N | 42.7 |
| CN[C@H]1SCCc2oc(CN)nc21 | 20.0 |
| CCN(CNC(C)=O)c1nccs1 | 0.0 |

C12H13NO (±0.2 kcal/mol):

| isomer | ΔH relative to the lowest isomer listed (kcal/mol) |
| --- | --- |
| COC/C=C(\C)c1ccc(C#N)cc1 | 0.8 |
| COC/C=C(/C)c1ccc(C#N)cc1 | 0.0 |

C15H26BrFN2O4 (±0.3 kcal/mol):

| isomer | ΔH relative to the lowest isomer listed (kcal/mol) |
| --- | --- |
| CO[C@H]1C[C@H](N(C)CF)[C@H](Br)C[C@]1(N)OC(=O)[C@@H]1CCCOC1 | 3.2 |
| CO[C@H]1C[C@H](N(C)CF)[C@@H](Br)C[C@@]1(N)OC(=O)[C@@H]1CCCOC1 | 0.4 |
| CO[C@H]1C[C@H](N(C)CF)[C@@H](Br)C[C@@]1(N)OC(=O)[C@H]1CCCOC1 | 0.2 |
| CO[C@H]1C[C@H](N(C)CF)[C@@H](Br)C[C@]1(N)OC(=O)[C@H]1CCCOC1 | 0.0 |

C16H30N2 (±0.3 kcal/mol):

| isomer | ΔH relative to the lowest isomer listed (kcal/mol) |
| --- | --- |
| C1CC[C@H]2CNC[C@@H](C[C@H]3CCNC3)CC[C@H]2C1 | 5.3 |
| C1CC[C@H]2CNC[C@H](C[C@@H]3CCNC3)CC[C@H]2C1 | 2.9 |
| C1CC[C@H]2CNC[C@H](C[C@H]3CCNC3)CC[C@@H]2C1 | 0.7 |
| C1CC[C@H]2CNC[C@H](C[C@H]3CCNC3)CC[C@H]2C1 | 0.0 |

C11H11ClF3NO (±0.7 kcal/mol):

| isomer | ΔH relative to the lowest isomer listed (kcal/mol) |
| --- | --- |
| CO/C(CC(F)(F)F)=N/Cc1ccc(Cl)cc1 | 25.2 |
| CO/C(Cc1ccc(Cl)cc1)=N/CC(F)(F)F | 23.4 |
| O=C(CCCl)NCc1ccc(C(F)(F)F)cc1 | 0.0 |

C6H11NO (±0.4 kcal/mol):

| isomer | ΔH relative to the lowest isomer listed (kcal/mol) |
| --- | --- |
| NC[C@H]1CC[C@@H]1C=O | 40.7 |
| carbamoylcyclopentane (NC(=O)C1CCCC1) | 0.0 |

C4H8Br2 (±0.3 kcal/mol):

| isomer | ΔH relative to the lowest isomer listed (kcal/mol) |
| --- | --- |
| CCCC(Br)Br | 7.9 |
| BrCCCCBr | 4.9 |
| CC(CBr)CBr | 3.6 |
| C[C@H](Br)CCBr | 2.3 |
| CC(C)(Br)CBr | 0.0 |

C11H19N2OPS (±0.7 kcal/mol):

| isomer | ΔH relative to the lowest isomer listed (kcal/mol) |
| --- | --- |
| COc1nc2c(s1)C[C@H](P(C)C)[C@@H]2N(C)C | 12.1 |
| C[P@](CS)[C@H]1CC[C@]2(C#N)COCN[C@H]2C1 | 0.0 |